Proton affinities, computed (isolated molecules, 298.15 K, from a machine-learned potential, ±0.5 kcal/mol)

CC(CCC=O)N(C)C

ion formed          atom  proton affinity (kcal/mol)
CC(CCC=O)[NH+](C)C  N     239.5

CCC1CCN(F)CC1

ion formed         atom  proton affinity (kcal/mol)
CCC1CC[NH+](F)CC1  N     212.5

O=C1NCC1c1ccc(F)cc1

ion formed               atom  proton affinity (kcal/mol)
[OH+]=C1NCC1c1ccc(F)cc1  O     207.7

NCC1CCCNC1N

ion formed        atom  proton affinity (kcal/mol)
NCC1CCC[NH2+]C1N  N     238.6
NC1NCCCC1C[NH3+]  N     236.5
NCC1CCCNC1[NH3+]  N     236.5

Cc1csc(Cl)n1

ion formed        atom  proton affinity (kcal/mol)
Cc1csc(Cl)[nH+]1  N     214.1

C#CCC1CC(=O)OC1=O

ion formed             atom  proton affinity (kcal/mol)
C#CCC1CC(=O)OC1=[OH+]  O     192.1
C#CCC1CC(=[OH+])OC1=O  O     191.9

CNC(=O)C(N)c1ccc(N)cc1

ion formed                   atom  proton affinity (kcal/mol)
CNC(=O)C([NH3+])c1ccc(N)cc1  N     231.9
CNC(=[OH+])C(N)c1ccc(N)cc1   O     229.3
CNC(=O)C(N)c1ccc([NH3+])cc1  N     213.0

COCNCCc1ccccc1

ion formed           atom  proton affinity (kcal/mol)
COC[NH2+]CCc1ccccc1  N     227.0

COC(=O)c1ccc(C=O)s1

ion formed               atom  proton affinity (kcal/mol)
COC(=O)c1ccc(C=[OH+])s1  O     200.7
COC(=[OH+])c1ccc(C=O)s1  O     196.8
C[OH+]C(=O)c1ccc(C=O)s1  O     175.9

O=CCC(O)C(O)c1ccncc1

ion formed                 atom  proton affinity (kcal/mol)
O=CCC(O)C(O)c1cc[nH+]cc1   N     226.5
OC(CC=[OH+])C(O)c1ccncc1   O     201.2
O=CCC(O)C([OH2+])c1ccncc1  O     200.4
O=CCC([OH2+])C(O)c1ccncc1  O     200.0

C#Cc1cc2cccc(C(C)=O)c2[nH]1

ion formed                       atom  proton affinity (kcal/mol)
C#Cc1cc2cccc(C(C)=[OH+])c2[nH]1  O     209.1